Calculated reaction energies (gas phase, 298.15 K, ±0.9 kcal/mol):

| reaction | heat of reaction (kcal/mol) |
| --- | --- |
| CC(=O)c1cccc(NCS)c1 + [H][H] = CC(O)c1cccc(NCS)c1 | -10.6 |
| CC(=O)c1cccc(NCS)c1 + C = CC=O + Cc1cccc(NCS)c1 | 10.7 |
| CC(=O)c1cccc(NCS)c1 + ClCl = CC(=O)c1cc(Cl)cc(NCS)c1 + Cl | -28.3 |
| CC(=O)c1cccc(NCS)c1 + CN = CN=C(C)c1cccc(NCS)c1 + O | 0.3 |
| CC(=O)c1cccc(NCS)c1 + ClCl = O=C(CCl)c1cccc(NCS)c1 + Cl | -23.6 |
| CC(=O)c1cccc(NCS)c1 + ClCl = CC(=O)c1cccc(NC(S)Cl)c1 + Cl | -28.6 |
| CC(=O)c1cccc(NCS)c1 + O[N+](=O)[O-] = CC(=O)c1ccc([N+](=O)[O-])c(NCS)c1 + O | -29.6 |
| CC(=O)c1cccc(NCS)c1 + C#N = CC(O)(C#N)c1cccc(NCS)c1 | -4.8 |
| CC(C)(C)CNc1cccc(C(F)(F)F)c1 + O[N+](=O)[O-] = CC(C)(C)CNc1cccc(C(F)(F)F)c1[N+](=O)[O-] + O | -24.1 |
| CC(C)(C)CNc1cccc(C(F)(F)F)c1 + O[N+](=O)[O-] = CC(C)(C)CNc1cc([N+](=O)[O-])cc(C(F)(F)F)c1 + O | -29.9 |
| CC(C)(C)CNc1cccc(C(F)(F)F)c1 + C = CC + CC(C)CNc1cccc(C(F)(F)F)c1 | 4.6 |
| CC(C)(C)CNc1cccc(C(F)(F)F)c1 + ClCl = CC(C)(CCl)CNc1cccc(C(F)(F)F)c1 + Cl | -29.8 |
| CC(C)(C)CNc1cccc(C(F)(F)F)c1 + ClCl = CC(C)(C)C(Cl)Nc1cccc(C(F)(F)F)c1 + Cl | -33.7 |
| CC(C)(C)CNc1cccc(C(F)(F)F)c1 + C = CC(C)(C)C + CNc1cccc(C(F)(F)F)c1 | 3.7 |
| CC(C)(C)CNc1cccc(C(F)(F)F)c1 + ClCl = CC(C)(C)CNc1ccc(Cl)c(C(F)(F)F)c1 + Cl | -25.9 |
| CC(C)(C)CNc1cccc(C(F)(F)F)c1 + ClCl = CC(C)(C)CNc1cc(C(F)(F)F)ccc1Cl + Cl | -30.7 |
| CC(C)(C)CNc1cccc(C(N)=O)c1 + ClCl = CC(C)(CCl)CNc1cccc(C(N)=O)c1 + Cl | -29.9 |
| CC(C)(C)CNc1cccc(C(N)=O)c1 + ClCl = CC(C)(C)C(Cl)Nc1cccc(C(N)=O)c1 + Cl | -34.1 |
| CC(C)(C)CNc1cccc(C(N)=O)c1 + O[N+](=O)[O-] = CC(C)(C)CNc1ccc([N+](=O)[O-])c(C(N)=O)c1 + O | -26.3 |
| CC(C)(C)CNc1cccc(C(N)=O)c1 + O[N+](=O)[O-] = CC(C)(C)CNc1cccc(C(N)=O)c1[N+](=O)[O-] + O | -27.0 |
| CC(C)(C)CNc1cccc(C(N)=O)c1 + ClCl = CC(C)(C)CNc1ccc(Cl)c(C(N)=O)c1 + Cl | -26.9 |
| CC(C)(C)CNc1cccc(C(N)=O)c1 + C = CC + CC(C)CNc1cccc(C(N)=O)c1 | 4.4 |
| CC(C)(C)CNc1cccc(C(N)=O)c1 + ClCl = CC(C)(C)CNc1cc(Cl)cc(C(N)=O)c1 + Cl | -29.7 |
| CC(C)(C)CNc1cccc(C(N)=O)c1 + O = CC(C)(C)CNc1cccc(C(=O)O)c1 + N | 0.0 |
| CC(C)(C)CNc1cccc(C2CC2)c1 + O[N+](=O)[O-] = CC(C)(C)CNc1cccc(C2CC2)c1[N+](=O)[O-] + O | -30.0 |
| CC(C)(C)CNc1cccc(C2CC2)c1 + ClCl = CC(C)(C)CNc1ccc(Cl)c(C2CC2)c1 + Cl | -29.0 |
| CC(C)(C)CNc1cccc(C2CC2)c1 + [H][H] = CC(C)c1cccc(NCC(C)(C)C)c1 | -36.6 |
| CC(C)(C)CNc1cccc(C2CC2)c1 + ClCl = CC(C)(C)CNc1cccc(C2(Cl)CC2)c1 + Cl | -28.6 |
| CC(C)(C)CNc1cccc(C2CC2)c1 + ClCl = CC(C)(C)C(Cl)Nc1cccc(C2CC2)c1 + Cl | -33.7 |
| CC(C)(C)CNc1cccc(C2CC2)c1 + [H][H] = CCCc1cccc(NCC(C)(C)C)c1 | -35.7 |
| CC(C)(C)CNc1cccc(C2CC2)c1 + ClCl = CC(C)(C)CNc1cc(Cl)cc(C2CC2)c1 + Cl | -30.4 |
| CC(C)(C)CNc1cccc(C2CC2)c1 + O[N+](=O)[O-] = CC(C)(C)CNc1ccc([N+](=O)[O-])c(C2CC2)c1 + O | -30.0 |